Computed conformers (isolated molecules, atoms numbered as in the SMILES, hydrogens last, ±0.004 eV):

**ONc1c(Cc2ccccc2)ccc(C(F)F)c1Nc1nnn[nH]1**

conformer	shape	energy above the lowest (eV)
1	H25-O1-N2-C3 -112°; O1-N2-C3-C4 -93°; C3-C4-C5-C6 -67°; C4-C5-C6-C7 138°; C13-C14-C15-F16 -21°; hydrogen bond O1-H···N21 2.15 Å	0.000
2	H25-O1-N2-C3 120°; O1-N2-C3-C4 -45°; C3-C4-C5-C6 -51°; C4-C5-C6-C7 141°; C13-C14-C15-F16 3°	0.030
3	H25-O1-N2-C3 -119°; O1-N2-C3-C4 -134°; C3-C4-C5-C6 -93°; C4-C5-C6-C7 -126°; C13-C14-C15-F16 -103°; hydrogen bond O1-H···N21 2.08 Å; hydrogen bond N19-H···O1 2.22 Å	0.057
4	H25-O1-N2-C3 107°; O1-N2-C3-C4 -111°; C3-C4-C5-C6 66°; C4-C5-C6-C7 59°; C13-C14-C15-F16 -99°; hydrogen bond N19-H···O1 2.23 Å	0.066
5	H25-O1-N2-C3 -125°; O1-N2-C3-C4 72°; C3-C4-C5-C6 52°; C4-C5-C6-C7 -134°; C13-C14-C15-F16 1°; hydrogen bond N24-H···O1 1.97 Å	0.079

**C=C[SiH2]OCCF**

conformer	shape	energy above the lowest (eV)
1	C1-C2-Si3-O4 -111°; C2-Si3-O4-C5 42°; Si3-O4-C5-C6 79°; O4-C5-C6-F7 -69°	0.000
2	C1-C2-Si3-O4 12°; C2-Si3-O4-C5 69°; Si3-O4-C5-C6 -154°; O4-C5-C6-F7 70°	0.011
3	C1-C2-Si3-O4 -4°; C2-Si3-O4-C5 149°; Si3-O4-C5-C6 82°; O4-C5-C6-F7 -66°	0.012
4	C1-C2-Si3-O4 -118°; C2-Si3-O4-C5 57°; Si3-O4-C5-C6 -161°; O4-C5-C6-F7 70°	0.016
5	C1-C2-Si3-O4 -120°; C2-Si3-O4-C5 152°; Si3-O4-C5-C6 77°; O4-C5-C6-F7 -67°	0.026

**N#CCNC(=O)c1cccc(CO)c1**

conformer	shape	energy above the lowest (eV)
1	C2-C3-N4-C5 -90°; C3-N4-C5-O6 -7°; N4-C5-C7-C8 -161°; C10-C11-C12-O13 136°; C11-C12-O13-H23 -62°	0.000
2	C2-C3-N4-C5 91°; C3-N4-C5-O6 7°; N4-C5-C7-C8 -20°; C10-C11-C12-O13 43°; C11-C12-O13-H23 62°	0.008
3	C2-C3-N4-C5 -145°; C3-N4-C5-O6 3°; N4-C5-C7-C8 -23°; C10-C11-C12-O13 -43°; C11-C12-O13-H23 -61°	0.010
4	C2-C3-N4-C5 91°; C3-N4-C5-O6 6°; N4-C5-C7-C8 160°; C10-C11-C12-O13 -171°; C11-C12-O13-H23 -178°	0.013
5	C2-C3-N4-C5 -168°; C3-N4-C5-O6 4°; N4-C5-C7-C8 162°; C10-C11-C12-O13 -136°; C11-C12-O13-H23 61°	0.013

**O=CCBc1ccc([N+](=O)[O-])cc1**

conformer	shape	energy above the lowest (eV)
1	O1-C2-C3-B4 -118°; C2-C3-B4-C5 148°; C3-B4-C5-C6 -4°; C7-C8-N9-O10 1°	0.000
2	O1-C2-C3-B4 93°; C2-C3-B4-C5 -85°; C3-B4-C5-C6 -176°; C7-C8-N9-O10 -2°	0.034
3	O1-C2-C3-B4 -102°; C2-C3-B4-C5 -74°; C3-B4-C5-C6 -6°; C7-C8-N9-O10 -178°	0.067
4	O1-C2-C3-B4 -179°; C2-C3-B4-C5 -180°; C3-B4-C5-C6 0°; C7-C8-N9-O10 -1°	0.130